Tautomeric equilibria, calculated (gas phase, 298.15 K, ±0.3 kcal/mol)

| tautomer A | tautomer B | ΔH (A to B) (kcal/mol) | ΔG (A to B) (kcal/mol) |
| --- | --- | --- | --- |
| O=CC1C=C(F)C1 | OC=C1C=C(F)C1 | 8.5 | 8.6 |